Effects of one substituent, calculated (isolated molecules, 298.15 K, ±2 kJ/mol)

Bond dissociation enthalpy:

substituent: molecule, product, bond dissociation enthalpy (kJ/mol)
methyl: C=Cc1cccc(C)c1, C=[C]c1cccc(C)c1 + [H], 431
vinyl: C=Cc1cccc(C=C)c1, C=[C]c1cccc(C=C)c1 + [H], 432
allyl: C=CCc1cccc(C=C)c1, C=[C]c1cccc(CC=C)c1 + [H], 432
cyclopropyl: C=Cc1cccc(C2CC2)c1, C=[C]c1cccc(C2CC2)c1 + [H], 432
carboxymethyl: C=Cc1cccc(CC(=O)O)c1, C=[C]c1cccc(CC(=O)O)c1 + [H], 432
dihydroxyboryl: C=Cc1cccc(B(O)O)c1, C=[C]c1cccc(B(O)O)c1 + [H], 432
4-fluorophenyl: C=Cc1cccc(-c2ccc(F)cc2)c1, C=[C]c1cccc(-c2ccc(F)cc2)c1 + [H], 432
4-aminophenyl: C=Cc1cccc(-c2ccc(N)cc2)c1, C=[C]c1cccc(-c2ccc(N)cc2)c1 + [H], 432
acetyl: C=Cc1cccc(C(C)=O)c1, C=[C]c1cccc(C(C)=O)c1 + [H], 433
acetoxy: C=Cc1cccc(OC(C)=O)c1, C=[C]c1cccc(OC(C)=O)c1 + [H], 433
methoxycarbonyl: C=Cc1cccc(C(=O)OC)c1, C=[C]c1cccc(C(=O)OC)c1 + [H], 434
nitro: C=Cc1cccc([N+](=O)[O-])c1, C=[C]c1cccc([N+](=O)[O-])c1 + [H], 434

Hydrogenation of the C=O bond with [H][H]:

acetoxy: CC(=O)OCC(=O)CS, CC(=O)OCC(O)CS, -80
cyano: N#CCC(=O)CS, N#CCC(O)CS, -80
bromo: O=C(CS)CBr, OC(CS)CBr, -79
fluoro: O=C(CF)CS, OC(CF)CS, -78
nitrosooxy: O=NOCC(=O)CS, O=NOCC(O)CS, -77
hydroxy: O=C(CO)CS, OCC(O)CS, -73
acetamido: CC(=O)NCC(=O)CS, CC(=O)NCC(O)CS, -72
phenyl: O=C(CS)Cc1ccccc1, OC(CS)Cc1ccccc1, -71
methyl: CCC(=O)CS, CCC(O)CS, -67
isopropyl: CC(C)CC(=O)CS, CC(C)CC(O)CS, -66
ethyl: CCCC(=O)CS, CCCC(O)CS, -65
tert-butyl: CC(C)(C)CC(=O)CS, CC(C)(C)CC(O)CS, -64

Hydrolysis of the C(=O)-N bond with O:

substituent: molecule, product, reaction enthalpy (kJ/mol)
nitro: COOCC(=O)NC[N+](=O)[O-], COOCC(=O)O + NC[N+](=O)[O-], 27
trifluoromethyl: COOCC(=O)NCC(F)(F)F, COOCC(=O)O + NCC(F)(F)F, 27
methoxy: COCNC(=O)COOC, COCN + COOCC(=O)O, 30
H: CNC(=O)COOC, CN + COOCC(=O)O, 39
aminomethyl: COOCC(=O)NCCN, COOCC(=O)O + NCCN, 41
isopropyl: COOCC(=O)NCC(C)C, CC(C)CN + COOCC(=O)O, 42